## Vibrations, calculated (gas phase, harmonic)

### CCO[C@@H]1S[C@@H]1CNc1cnccn1, C9H13N3OS

Vibrational wavenumbers, cm⁻¹: 23, 41, 55, 77, 90, 108, 148, 206, 229, 255, 282, 321, 398, 425, 466, 485, 492, 549, 587, 622, 637, 673, 680, 768, 826, 845, 853, 880, 925, 936, 976, 996, 1021, 1032, 1067, 1077, 1103, 1121, 1146, 1162, 1188, 1193, 1230, 1256, 1272, 1308, 1322, 1343, 1363, 1377, 1410, 1422, 1426, 1455, 1471, 1494, 1510, 1511, 1530, 1542, 1591, 1636, 3008, 3052, 3052, 3081, 3120, 3133, 3138, 3146, 3155, 3172, 3180, 3208, 3613
Zero-point energy: 577.1 kJ/mol
Entropy at 298.15 K (vibrations below 60 cm^-1 counted as 60): 496.5 J/(mol K)
Rotational constants (GHz): 1.790, 0.245, 0.238

### NC(=O)N1C[C@@H](Cc2ccccc2)CC1=O, C12H14N2O2

Vibrational wavenumbers, cm⁻¹: 23, 40, 63, 82, 105, 134, 215, 252, 273, 295, 322, 378, 387, 415, 424, 442, 494, 548, 590, 601, 629, 643, 685, 708, 718, 754, 778, 788, 835, 858, 861, 902, 928, 943, 988, 1006, 1015, 1019, 1029, 1049, 1057, 1081, 1110, 1131, 1171, 1178, 1197, 1202, 1208, 1234, 1253, 1284, 1305, 1326, 1335, 1348, 1367, 1389, 1393, 1424, 1468, 1488, 1491, 1530, 1535, 1609, 1631, 1654, 1765, 1785, 3036, 3053, 3057, 3084, 3085, 3134, 3137, 3170, 3174, 3188, 3198, 3209, 3523, 3729
Zero-point energy: 651.6 kJ/mol
Entropy at 298.15 K (vibrations below 60 cm^-1 counted as 60): 488.4 J/(mol K)
Rotational constants (GHz): 0.704, 0.558, 0.467